# Proton affinities, computed (gas phase, 298.15 K, ±2 kJ/mol)

## C=CC=N[Si](C)(C)C

{"ion_formed": "C=CC=[NH+][Si](C)(C)C", "atom": "N", "proton_affinity_kj_per_mol": 988}

## C=CC=Nc1ccc(F)cc1

{"ion_formed": "C=CC=[NH+]c1ccc(F)cc1", "atom": "N", "proton_affinity_kj_per_mol": 928}

## C=CC=Nc1ccc(N)cc1

{"ion_formed": "C=CC=[NH+]c1ccc(N)cc1", "atom": "N", "proton_affinity_kj_per_mol": 967}
{"ion_formed": "C=CC=Nc1ccc([NH3+])cc1", "atom": "N", "proton_affinity_kj_per_mol": 887}

## C=CC=Nc1ccc(OC)cc1

{"ion_formed": "C=CC=[NH+]c1ccc(OC)cc1", "atom": "N", "proton_affinity_kj_per_mol": 955}
{"ion_formed": "C=CC=Nc1ccc([OH+]C)cc1", "atom": "O", "proton_affinity_kj_per_mol": 795}

## C=CC=Nc1ccccc1

{"ion_formed": "C=CC=[NH+]c1ccccc1", "atom": "N", "proton_affinity_kj_per_mol": 939}